## Geometry and vibrations, computed (isolated molecules, Å, at the energy minimum)

### CN(C)[C@@]12CCC[C@@H]1NC[C@@H]1C[C@H](Cl)CC[C@H]1C2, C15H27ClN2

Vibrational wavenumbers, cm⁻¹: 43, 70, 104, 114, 125, 147, 189, 214, 232, 238, 244, 270, 280, 306, 331, 340, 349, 370, 377, 388, 441, 448, 454, 484, 495, 507, 547, 578, 592, 621, 707, 752, 775, 816, 826, 853, 868, 882, 910, 929, 943, 956, 970, 984, 1015, 1021, 1025, 1039, 1059, 1070, 1071, 1082, 1098, 1115, 1122, 1131, 1142, 1153, 1177, 1186, 1188, 1202, 1216, 1224, 1229, 1236, 1255, 1268, 1279, 1285, 1295, 1304, 1314, 1319, 1333, 1336, 1344, 1349, 1353, 1363, 1377, 1386, 1391, 1394, 1399, 1412, 1432, 1449, 1477, 1478, 1482, 1486, 1488, 1492, 1498, 1500, 1505, 1506, 1509, 1512, 1515, 1528, 2958, 2963, 2972, 2993, 3003, 3011, 3025, 3026, 3037, 3042, 3047, 3050, 3054, 3062, 3067, 3072, 3073, 3074, 3076, 3085, 3095, 3100, 3107, 3124, 3140, 3154, 3549
Zero-point energy: 1079 kJ/mol
Entropy at 298.15 K (vibrations below 60 cm^-1 counted as 60): 539.3 J/(mol K)
Rotational constants (GHz): 0.749, 0.203, 0.193

45
CN(C)[C@@]12CCC[C@@H]1NC[C@@H]1C[C@H](Cl)CC[C@H]1C2
H 1.6587 -0.2818 3.6861
H -2.7911 0.9612 -0.1263
H -0.1375 1.4253 2.2414
H 2.7429 -0.7875 -1.0982
C 0.0676 -0.7527 -0.7177
C -0.5579 1.3713 -1.9796
H -1.8728 3.0282 0.6451
C -0.4342 0.3699 2.1751
H 2.2623 -2.0612 0.0051
H -0.6787 0.0553 3.1914
C -1.7277 0.9095 0.1132
C -1.2306 2.3603 0.0700
H -0.3569 -1.6633 -0.2881
H -2.2366 2.7189 -1.7996
C 1.1494 -0.2419 0.2442
Cl 4.5187 -0.4289 3.4224
C 2.4535 -0.9843 -0.0641
H -0.9875 -0.6345 -3.6274
C 3.6006 -0.6126 0.8677
H 3.0271 -1.9392 2.4576
H -3.3637 -0.9566 -0.1972
H -1.1094 -2.1687 -2.7539
H 0.5270 1.4547 -1.8803
H 3.8442 0.4476 0.7621
C -1.2149 2.6354 -1.4256
H -0.2167 2.4506 0.4626
C 3.1871 -0.8729 2.2994
C -2.9309 -1.4431 -1.0647
H 0.5259 -1.5038 1.8434
H 1.3302 0.8277 0.0788
H -2.5018 -1.5338 -3.6363
C 1.9383 -0.0935 2.6481
H -0.6805 3.5442 -1.6980
H 2.1651 0.9738 2.5645
N -1.6308 0.1712 1.3703
H 0.5626 -1.0480 -1.6466
H -2.3586 -2.3116 -0.7095
N -2.1360 -0.5169 -1.8604
C 0.7723 -0.4423 1.7180
H -2.4358 0.3991 1.9352
C -1.6482 -1.2488 -3.0218
H -3.7423 -1.8142 -1.6908
C -1.0722 0.1984 -1.1079
H -0.7780 1.2204 -3.0327
H 4.4982 -1.1808 0.6249

### CN(C)[C@@]12CCC[C@H]1OCS2, C8H15NOS

Vibrational wavenumbers, cm⁻¹: 107, 126, 143, 192, 223, 234, 239, 291, 318, 351, 421, 440, 469, 496, 508, 591, 655, 698, 719, 776, 824, 894, 914, 949, 969, 998, 1023, 1051, 1054, 1075, 1109, 1122, 1145, 1184, 1185, 1201, 1224, 1239, 1260, 1266, 1285, 1314, 1319, 1332, 1339, 1374, 1440, 1451, 1471, 1488, 1491, 1500, 1505, 1511, 1516, 1519, 1531, 2970, 2971, 2975, 3038, 3072, 3084, 3088, 3090, 3092, 3122, 3134, 3138, 3144, 3155, 3166
Zero-point energy: 600 kJ/mol
Entropy at 298.15 K (vibrations below 60 cm^-1 counted as 60): 416.3 J/(mol K)
Rotational constants (GHz): 1.205, 1.072, 0.866

26
CN(C)[C@@]12CCC[C@H]1OCS2
H -2.0322 -1.1734 2.2617
H -0.1313 -2.5065 1.7323
C -0.0601 0.5175 0.2606
C 2.5284 0.5588 0.7134
H -2.4286 -1.2765 0.5533
H -1.8843 1.6854 -1.2309
H 2.8953 0.7040 1.7309
H -2.1635 1.0821 0.6199
C -1.6606 -0.9715 1.2586
C -1.0402 1.2995 -1.7952
H -1.1470 1.0219 2.0524
N -0.4145 0.1781 -1.1074
H 1.0829 -1.2427 -1.5384
C -1.3448 0.5494 1.0920
C -0.3379 -1.7483 0.9808
H 3.3349 0.6655 -0.0059
H 0.6817 -0.2557 2.0725
H -0.3563 -2.2154 -0.0004
C 0.6432 -0.6030 1.0309
H -1.4067 0.9565 -2.7609
H -0.3295 2.1201 -1.9629
H 1.4767 0.4048 -2.0588
O 1.9643 -0.7270 0.5696
C 0.6663 -0.3280 -1.9439
H 0.2522 -0.5365 -2.9290
S 1.2116 1.8408 0.4051

### CN(C)[C@@]12CCCC[C@@H]1[C@@H](CCc1ccc3ccccc3c1)ON2, C21H28N2O

Vibrational wavenumbers, cm⁻¹: 23, 30, 52, 56, 92, 102, 130, 144, 166, 187, 192, 211, 221, 229, 255, 282, 287, 322, 337, 359, 368, 379, 399, 406, 426, 460, 480, 487, 497, 510, 523, 534, 556, 587, 624, 629, 655, 681, 699, 750, 756, 781, 783, 798, 826, 832, 862, 870, 882, 890, 902, 910, 931, 933, 940, 961, 968, 970, 984, 995, 997, 1019, 1038, 1043, 1056, 1067, 1070, 1073, 1097, 1122, 1127, 1139, 1146, 1159, 1165, 1174, 1179, 1187, 1197, 1200, 1214, 1237, 1242, 1249, 1280, 1284, 1290, 1304, 1311, 1315, 1326, 1346, 1360, 1371, 1380, 1385, 1389, 1393, 1397, 1401, 1403, 1421, 1427, 1446, 1461, 1472, 1475, 1485, 1486, 1490, 1492, 1494, 1499, 1507, 1507, 1511, 1514, 1525, 1549, 1620, 1646, 1680, 2978, 2980, 3017, 3020, 3025, 3032, 3034, 3036, 3058, 3060, 3074, 3077, 3078, 3081, 3086, 3087, 3107, 3113, 3126, 3156, 3156, 3163, 3172, 3176, 3182, 3192, 3205, 3380
Zero-point energy: 1201 kJ/mol
Entropy at 298.15 K (vibrations below 60 cm^-1 counted as 60): 615.7 J/(mol K)
Rotational constants (GHz): 0.409, 0.190, 0.163

52
CN(C)[C@@]12CCCC[C@@H]1[C@@H](CCc1ccc3ccccc3c1)ON2
H -0.8410 0.2655 -0.6113
H -3.9868 -1.9977 -0.4448
H 0.8192 -0.8703 -4.0280
C 0.6974 -1.0517 -2.9568
H -0.0801 0.1125 3.9716
C -0.7864 -1.3357 -2.7074
H 2.4834 4.4260 -0.2772
H -4.9133 -0.6865 0.2534
C 2.2946 -0.0538 -1.3012
H -0.9670 1.6583 0.8921
C -3.9145 -1.1223 0.2061
H 1.2690 -1.9454 -2.7130
H -2.0275 -3.0157 0.8717
H 2.6871 -1.0484 -1.1193
C 1.2982 2.5066 -1.7692
H 1.0940 -0.6521 2.8881
C -2.9451 -0.1036 -0.3867
H -4.1434 -2.3004 2.0017
C 4.3732 1.9384 1.0662
C 2.3398 2.3433 -0.8208
C -0.2674 1.1688 1.5655
C -1.1619 -1.7263 -1.2749
C 3.8689 3.2366 0.8308
H -3.4538 -0.7036 2.2655
H 0.7108 1.1053 1.0697
C -1.4924 -0.5659 -0.3426
C 0.0284 -0.5842 3.1408
H -3.0257 0.8260 0.1830
H -1.3941 -0.4716 -2.9932
H -1.7347 -2.4998 2.5120
C -1.0312 -1.1267 1.0123
H -0.0108 1.5720 -3.1596
O -0.0934 -2.4563 -0.6316
N 0.2086 -1.8471 0.6418
H 4.2567 -0.1317 0.5524
C 2.8746 3.4336 -0.0937
H 0.9146 3.5014 -1.9566
H 4.2694 4.0745 1.3837
C -2.0479 -2.1466 1.5319
C -3.4538 -1.5623 1.5902
C 2.8473 1.0401 -0.5870
H 0.8922 -1.1240 0.4070
H -1.0744 -2.1451 -3.3800
C 1.2756 0.1161 -2.2059
H -3.2229 0.1370 -1.4164
C 3.8748 0.8650 0.3723
H -0.2977 -1.5650 3.4706
N -0.7856 -0.1109 2.0252
H -0.1486 1.8100 2.4380
C 0.7841 1.4279 -2.4383
H -2.0155 -2.4078 -1.3267
H 5.1549 1.7937 1.7984